Computed reaction enthalpies from bond strengths (gas phase, 298.15 K, bond dissociation enthalpies in kcal/mol, ±0.5 kcal/mol)

COCC(O)OC(C)=O + ammonia, N → methylamine, CN + CC(=O)OC(O)CO; broken C-O in COCC(O)OC(C)=O 83.6, N-H in ammonia, N 107.2; formed C-N in methylamine, CN 84.2, O-H in CC(=O)OC(O)CO 107.1; ΔH 190.8 - 191.3 = -0.5 kcal/mol